Deprotonation enthalpies (computed, gas phase, 298.15 K, machine-learned potential, ±2 kJ/mol)

Sc1ccc2cccc(Cc3ccccc3)c2c1

ion formed: atom | deprotonation enthalpy (kJ/mol)
- [S-]c1ccc2cccc(Cc3ccccc3)c2c1: S | 1403

CS(=O)(=O)c1ccc2nc(C(N)=O)[nH]c2c1

- CS(=O)(=O)c1ccc2nc(C(N)=O)[n-]c2c1: N | 1366
- CS(=O)(=O)c1ccc2nc(C([NH-])=O)[nH]c2c1: N | 1440
- [CH2-]S(=O)(=O)c1ccc2nc(C(N)=O)[nH]c2c1: C | 1505

C#CC1CCC(C(=O)OC)CC1

- C#CC1CC[C-](C(=O)OC)CC1: C | 1539
- [C-]#CC1CCC(C(=O)OC)CC1: C | 1579

CC(=O)NN1CCC(OC(C)=O)C1

- CC(=O)[N-]N1CCC(OC(C)=O)C1: N | 1472
- [CH2-]C(=O)OC1CCN(NC(C)=O)C1: C | 1516
- [CH2-]C(=O)NN1CCC(OC(C)=O)C1: C | 1543

C=C(C=CNC(C)=O)CF

- C=C(C=C[N-]C(C)=O)CF: N | 1440
- C=C(C=CNC([CH2-])=O)CF: C | 1512